Acidities of Nc1ccc(O)nn1, calculated (isolated molecules, 298.15 K, machine-learned potential, ±0.02 eV):

{"ion_formed": "Nc1ccc([O-])nn1", "atom": "O", "deprotonation_enthalpy_ev": 15.036}
{"ion_formed": "[NH-]c1ccc(O)nn1", "atom": "N", "deprotonation_enthalpy_ev": 15.546}